Conformers, computed (isolated molecules, atoms numbered as in the SMILES, hydrogens last, ±0.4 kJ/mol):

C[S@@](=O)CC[C@H](Cl)CCO:

conformer: shape | energy above the lowest (kJ/mol)
1: C1-S2-C4-C5 -78°; S2-C4-C5-C6 -85°; C4-C5-C6-Cl7 -76°; C5-C6-C8-C9 -68°; C6-C8-C9-O10 -57°; hydrogen bond O10-H···O3 1.92 Å | 0.0
2: C1-S2-C4-C5 179°; S2-C4-C5-C6 67°; C4-C5-C6-Cl7 -172°; C5-C6-C8-C9 -83°; C6-C8-C9-O10 -58°; hydrogen bond O10-H···O3 1.86 Å | 9.6
3: C1-S2-C4-C5 -170°; S2-C4-C5-C6 -63°; C4-C5-C6-Cl7 -61°; C5-C6-C8-C9 -179°; C6-C8-C9-O10 -87° | 11.4
4: C1-S2-C4-C5 -66°; S2-C4-C5-C6 -163°; C4-C5-C6-Cl7 -62°; C5-C6-C8-C9 -172°; C6-C8-C9-O10 59° | 13.0
5: C1-S2-C4-C5 -172°; S2-C4-C5-C6 -174°; C4-C5-C6-Cl7 -59°; C5-C6-C8-C9 -169°; C6-C8-C9-O10 60° | 14.5

C=C[C@@H]1CCCCC[C@@H]1/C=N/c1nc2c(ccc3cccnc32)[nH]1:

1: C1-C2-C3-C4 -114°; C8-C9-C10-N11 0°; C10-N11-C12-N13 -5° | 0.0
2: C1-C2-C3-C4 -124°; C8-C9-C10-N11 114°; C10-N11-C12-N13 1° | 3.5
3: C1-C2-C3-C4 10°; C8-C9-C10-N11 105°; C10-N11-C12-N13 4° | 4.0
4: C1-C2-C3-C4 -14°; C8-C9-C10-N11 -5°; C10-N11-C12-N13 9° | 6.6
5: C1-C2-C3-C4 -125°; C8-C9-C10-N11 -101°; C10-N11-C12-N13 5° | 8.2

C=C[C@@H]1CCCCC[C@@H]1/C=N\c1nc2c(ccc3cccnc32)[nH]1:

1: C1-C2-C3-C4 -128°; C8-C9-C10-N11 150°; C10-N11-C12-N13 18° | 0.0
2: C1-C2-C3-C4 4°; C8-C9-C10-N11 81°; C10-N11-C12-N13 -9° | 3.5
3: C1-C2-C3-C4 -120°; C8-C9-C10-N11 147°; C10-N11-C12-N13 12° | 3.8
4: C1-C2-C3-C4 135°; C8-C9-C10-N11 79°; C10-N11-C12-N13 -8° | 3.9
5: C1-C2-C3-C4 112°; C8-C9-C10-N11 151°; C10-N11-C12-N13 1° | 4.7

C=C[C@@H]1CCCCC[C@H]1/C=N/c1nc2c(ccc3cccnc32)[nH]1:

1: C1-C2-C3-C4 -125°; C8-C9-C10-N11 106°; C10-N11-C12-N13 -6° | 0.0
2: C1-C2-C3-C4 -115°; C8-C9-C10-N11 -117°; C10-N11-C12-N13 -12° | 1.4
3: C1-C2-C3-C4 117°; C8-C9-C10-N11 -96°; C10-N11-C12-N13 -3° | 3.5
4: C1-C2-C3-C4 -112°; C8-C9-C10-N11 135°; C10-N11-C12-N13 15° | 3.8
5: C1-C2-C3-C4 4°; C8-C9-C10-N11 134°; C10-N11-C12-N13 9° | 4.8

C#CCc1ccc(CCl)cc1:

1: C2-C3-C4-C5 89°; C6-C7-C8-Cl9 90° | 0.0
2: C2-C3-C4-C5 89°; C6-C7-C8-Cl9 -90° | 0.5

CN(/C=C/N)CCO:

1: C1-N2-C3-C4 -6°; C3-C4-N5-H14 -137°; C1-N2-C6-C7 77°; N2-C6-C7-O8 55°; C6-C7-O8-H20 -40° | 0.0
2: C1-N2-C3-C4 -3°; C3-C4-N5-H14 137°; C1-N2-C6-C7 77°; N2-C6-C7-O8 53°; C6-C7-O8-H20 -38° | 0.5
3: C1-N2-C3-C4 6°; C3-C4-N5-H14 138°; C1-N2-C6-C7 -155°; N2-C6-C7-O8 53°; C6-C7-O8-H20 -39° | 2.4
4: C1-N2-C3-C4 1°; C3-C4-N5-H14 -11°; C1-N2-C6-C7 72°; N2-C6-C7-O8 -73°; C6-C7-O8-H20 175° | 11.3
5: C1-N2-C3-C4 -167°; C3-C4-N5-H14 -138°; C1-N2-C6-C7 -106°; N2-C6-C7-O8 -58°; C6-C7-O8-H20 52° | 12.9